Reaction enthalpies from bond strengths, calculated (isolated molecules, 298.15 K, bond dissociation enthalpies in kcal/mol, machine-learned potential, ±0.5 kcal/mol)

CN=C(CC(N)=O)OC + F → NC(=O)CF + CN=COC: ΔH 15.7 kcal/mol
  broken: C-C in CN=C(CC(N)=O)OC 90.6, F-H in F 136.3
  formed: C-F in NC(=O)CF 108.8, C-H in CN=COC 102.4